## Conformers of CN(C)Cc1c(NO)ccc(C(=O)Oc2ccco2)c1C(F)F (computed, isolated molecules, atoms numbered as in the SMILES, hydrogens last, ±0.1 kcal/mol)

conformer: shape | relative energy (kcal/mol)
1: C1-N2-C4-C5 -69°; N2-C4-C5-C6 -59°; C5-C6-N7-O8 165°; C6-N7-O8-H33 122°; C10-C11-C12-O13 -32°; hydrogen bond N7-H···N2 2.00 Å | 0.00
2: C1-N2-C4-C5 171°; N2-C4-C5-C6 -58°; C5-C6-N7-O8 164°; C6-N7-O8-H33 122°; C10-C11-C12-O13 -29°; hydrogen bond N7-H···N2 1.99 Å | 0.62
3: C1-N2-C4-C5 -171°; N2-C4-C5-C6 58°; C5-C6-N7-O8 -168°; C6-N7-O8-H33 64°; C10-C11-C12-O13 -155°; hydrogen bond N7-H···N2 1.98 Å | 0.82
4: C1-N2-C4-C5 -62°; N2-C4-C5-C6 -54°; C5-C6-N7-O8 -142°; C6-N7-O8-H33 -122°; C10-C11-C12-O13 -153°; hydrogen bond N7-H···N2 2.07 Å | 2.49
5: C1-N2-C4-C5 169°; N2-C4-C5-C6 -63°; C5-C6-N7-O8 165°; C6-N7-O8-H33 120°; C10-C11-C12-O13 -135°; hydrogen bond N7-H···N2 2.07 Å | 3.06